Conformers, computed (gas phase, atoms numbered as in the SMILES, hydrogens last, ±0.4 kJ/mol)

**C[C@H](B(O)O)C(C)(C)[C@H]1S[C@@]1(F)C(=O)Nc1ccncn1**

| conformer | shape | ΔE (kJ/mol) |
| --- | --- | --- |
| 1 | C1-C2-B3-O4 -62°; C2-B3-O4-H26 175°; C2-B3-O5-H27 24°; C1-C2-C6-C7 -63°; C2-C6-C9-S10 -38°; hydrogen bond O5-H···O14 1.97 Å | 0.0 |
| 2 | C1-C2-B3-O4 146°; C2-B3-O4-H26 163°; C2-B3-O5-H27 -170°; C1-C2-C6-C7 -66°; C2-C6-C9-S10 -175° | 5.6 |
| 3 | C1-C2-B3-O4 96°; C2-B3-O4-H26 -173°; C2-B3-O5-H27 175°; C1-C2-C6-C7 60°; C2-C6-C9-S10 -39° | 14.5 |
| 4 | C1-C2-B3-O4 -55°; C2-B3-O4-H26 178°; C2-B3-O5-H27 -179°; C1-C2-C6-C7 50°; C2-C6-C9-S10 85° | 19.7 |
| 5 | C1-C2-B3-O4 -64°; C2-B3-O4-H26 175°; C2-B3-O5-H27 23°; C1-C2-C6-C7 58°; C2-C6-C9-S10 -38°; hydrogen bond O5-H···O14 1.99 Å | 27.2 |

**C[C@H](B(O)O)C(C)(C)[C@@H]1S[C@@]1(F)C(=O)Nc1ccncn1**

| conformer | shape | ΔE (kJ/mol) |
| --- | --- | --- |
| 1 | C1-C2-B3-O4 -50°; C2-B3-O4-H26 -180°; C2-B3-O5-H27 176°; C1-C2-C6-C7 49°; C2-C6-C9-S10 147° | 0.0 |
| 2 | C1-C2-B3-O4 131°; C2-B3-O4-H26 178°; C2-B3-O5-H27 180°; C1-C2-C6-C7 51°; C2-C6-C9-S10 -96° | 6.9 |
| 3 | C1-C2-B3-O4 -22°; C2-B3-O4-H26 173°; C2-B3-O5-H27 -179°; C1-C2-C6-C7 174°; C2-C6-C9-S10 149°; hydrogen bond N15-H···O4 2.12 Å | 9.6 |
| 4 | C1-C2-B3-O4 -45°; C2-B3-O4-H26 180°; C2-B3-O5-H27 179°; C1-C2-C6-C7 51°; C2-C6-C9-S10 -96° | 11.7 |